Computed bond dissociation enthalpies of CC(=O)c1c([N+](=O)[O-])cnnc1SCCl (gas phase, 298.15 K, some bonds left out, ±3 kJ/mol)

| bond | radicals formed | bond dissociation enthalpy (kJ/mol) |
| --- | --- | --- |
| C-C | C[C]=O (acetyl radical) + O=[N+]([O-])c1[c]c(SCCl)nnc1 | 394 |
| C-S | CC(=O)c1[c]nncc1[N+](=O)[O-] + [S]CCl | 363 |
| C-S | CC(=O)c1c([N+](=O)[O-])cnnc1[S] + [CH2]Cl | 301 |
| C-Cl | [CH2]Sc1nncc([N+](=O)[O-])c1C(C)=O + [Cl] (chlorine atom) | 317 |
| C-H | [CH2]C(=O)c1c([N+](=O)[O-])cnnc1SCCl + [H] (hydrogen atom) | 405 |
| C-H | CC(=O)c1c([N+](=O)[O-])[c]nnc1SCCl + [H] (hydrogen atom) | 467 |
| C-H | CC(=O)c1c([N+](=O)[O-])cnnc1S[CH]Cl + [H] (hydrogen atom) | 397 |